**Electron affinities of radicals, calculated (isolated molecules, 298.15 K, ±2 kJ/mol)**

| radical | anion | electron affinity (kJ/mol) |
| --- | --- | --- |
| C#CCC=CC(=O)[CH]N | C#CCC=CC(=O)[CH-]N | 141 |
| C#CCC=CC(=O)C[NH] | C#CCC=CC(=O)C[NH-] | 143 |
| C#CCC=CC(=O)[CH]OC | C#CCC=CC(=O)[CH-]OC | 165 |
| C#CCC=CC(=O)[CH]O | C#CCC=CC(=O)[CH-]O | 173 |
| C#CCC=CC(=O)CNC([CH2])=O | C#CCC=CC(=O)CNC([CH2-])=O | 182 |
| C#C[CH]C(=O)C=CN(C)C | C#C[CH-]C(=O)C=CN(C)C | 190 |
| C#CCC=CC(=O)CCC[O] | C#CCC=CC(=O)CCC[O-] | 193 |
| C#CCC=CC(=O)[CH]C=C | C#CCC=CC(=O)[CH-]C=C | 199 |
| C#CCC=CC(=O)[CH]NC(C)=O | C#CCC=CC(=O)[CH-]NC(C)=O | 202 |
| C#CCC=CC(=O)[CH]Cl | C#CCC=CC(=O)[CH-]Cl | 208 |
| C#CCC(=O)C=CS([CH2])=O | C#CCC(=O)C=CS([CH2-])=O | 219 |
| C#CCC=CC(=O)CC([CH2])=O | C#CCC=CC(=O)CC([CH2-])=O | 226 |
| C#CCC=CC(=O)C[O] | C#CCC=CC(=O)C[O-] | 231 |
| C#CCC=CC(=O)[CH]CCO | C#CCC=CC(=O)[CH-]CCO | 248 |
| C#C[CH]C(=O)C=CS(C)=O | C#C[CH-]C(=O)C=CS(C)=O | 263 |
| C#C[CH]C(=O)C=Cc1ccc([N+](=O)[O-])cc1 | C#C[CH-]C(=O)C=Cc1ccc([N+](=O)[O-])cc1 | 263 |
| C#CCC=CC(=O)[CH]C(C)=O | C#CCC=CC(=O)[CH-]C(C)=O | 285 |
| C#CCC=CC(=O)[CH]C(=O)OC | C#CCC=CC(=O)[CH-]C(=O)OC | 289 |
| C#CCC=CC(=O)C[N]C(C)=O | C#CCC=CC(=O)C[N-]C(C)=O | 305 |
| [C]#CCC(=O)C=CN(C)C | [C-]#CCC(=O)C=CN(C)C | 305 |
| [C]#CCC=CC(=O)COC | [C-]#CCC=CC(=O)COC | 314 |
| [C]#CCC=CC(=O)CC=C | [C-]#CCC=CC(=O)CC=C | 316 |
| [C]#CCC=CC(=O)CN | [C-]#CCC=CC(=O)CN | 317 |
| [C]#CCC=CC(=O)CCl | [C-]#CCC=CC(=O)CCl | 321 |
| [C]#CCC=CC(=O)CC(=O)OC | [C-]#CCC=CC(=O)CC(=O)OC | 321 |
| [C]#CCC=CC(=O)CC(C)=O | [C-]#CCC=CC(=O)CC(C)=O | 322 |
| [C]#CCC=CC(=O)CCCO | [C-]#CCC=CC(=O)CCCO | 323 |
| [C]#CCC=CC(=O)CNC(C)=O | [C-]#CCC=CC(=O)CNC(C)=O | 326 |
| [C]#CCC=CC(=O)CO | [C-]#CCC=CC(=O)CO | 327 |
| [C]#CCC(=O)C=Cc1ccc([N+](=O)[O-])cc1 | [C-]#CCC(=O)C=Cc1ccc([N+](=O)[O-])cc1 | 348 |
| [C]#CCC(=O)C=CS(C)=O | [C-]#CCC(=O)C=CS(C)=O | 348 |